**Computed bond lengths and angles (gas phase, atoms numbered as in the SMILES, hydrogens last)**

C=CC/C(=N\O)c1ccc(C#N)cc1:

bond	length (Å)
C1=C2	1.331
C2-C3	1.503
C3-C4	1.506
C4=N5	1.284
N5-O6	1.399
C4-C7	1.478
C7:C8	1.399
C8:C9	1.383
C9:C10	1.398
C10-C11	1.434
C11#N12	1.158
C10:C13	1.394
C13:C14	1.388
C14:C7	1.396

angle	value (degrees)
C1-C2-C3	123.9
C2-C3-C4	111.7
C3-C4-N5	123.3
C3-C4-C7	121.0
N5-C4-C7	115.7
C4-N5-O6	111.6
C4-C7-C8	120.6
C4-C7-C14	120.3
C8-C7-C14	119.1
C7-C8-C9	120.6
C8-C9-C10	119.8
C9-C10-C11	120.0
C9-C10-C13	120.1
C11-C10-C13	120.0

CP(C)[C@H]1[C@H](Cc2ccncc2)[C@@H]2NCO[C@@H]21:

bond	length (Å)
C1-P2	1.835
P2-C3	1.838
P2-C4	1.840
C4-C5	1.559
C5-C6	1.522
C6-C7	1.502
C7:C8	1.390
C8:C9	1.391
C9:N10	1.334
N10:C11	1.337
C11:C12	1.388
C5-C13	1.545
C13-N14	1.466
N14-C15	1.445
C15-O16	1.434
O16-C17	1.415
C17-C4	1.555
C12:C7	1.394
C17-C13	1.547

angle	value (degrees)
C1-P2-C3	98.8
C1-P2-C4	102.3
C3-P2-C4	97.4
P2-C4-C5	118.9
P2-C4-C17	113.2
C5-C4-C17	88.5
C4-C5-C6	119.9
C4-C5-C13	89.8
C6-C5-C13	118.5
C5-C6-C7	112.4
C6-C7-C8	121.7
C6-C7-C12	121.3
C8-C7-C12	117.0
C7-C8-C9	119.5

COc1ccc(SC)nc1:

bond	length (Å)
C1-O2	1.416
O2-C3	1.358
C3:C4	1.400
C4:C5	1.374
C5:C6	1.405
C6-S7	1.761
S7-C8	1.795
C6:N9	1.321
N9:C10	1.346
C10:C3	1.386

angle	value (degrees)
C1-O2-C3	116.4
O2-C3-C4	116.4
O2-C3-C10	125.3
C4-C3-C10	118.3
C3-C4-C5	119.0
C4-C5-C6	118.6
C5-C6-S7	117.5
C5-C6-N9	122.8
S7-C6-N9	119.7
C6-S7-C8	100.6
C6-N9-C10	118.4
N9-C10-C3	122.8

OB(O)[C@H]1CNC[C@]2(C(F)F)SC[C@H]12:

bond	length (Å)
O1-B2	1.367
B2-O3	1.365
B2-C4	1.583
C4-C5	1.533
C5-N6	1.458
N6-C7	1.450
C7-C8	1.542
C8-C9	1.507
C9-F10	1.351
C9-F11	1.374
C8-S12	1.842
S12-C13	1.838
C13-C14	1.537
C14-C4	1.532
C14-C8	1.547

angle	value (degrees)
O1-B2-O3	124.0
O1-B2-C4	118.7
O3-B2-C4	117.3
B2-C4-C5	112.5
B2-C4-C14	110.8
C5-C4-C14	111.3
C4-C5-N6	113.0
C5-N6-C7	111.0
N6-C7-C8	115.1
C7-C8-C9	110.8
C7-C8-S12	111.3
C7-C8-C14	112.6
C9-C8-S12	113.9
C9-C8-C14	116.2